# Heats of reaction (computed, isolated molecules, 298.15 K, ±0.8 kcal/mol)

reaction	type	heat of reaction (kcal/mol)
O=C1CC(c2ccc([N+](=O)[O-])c(Cl)c2)N1 + Cl = O=C1CC(c2ccc([N+](=O)[O-])cc2)N1 + ClCl	reverse of the chlorination of the aromatic ring	22.0
O=C1CC(c2ccc([N+](=O)[O-])c([N+](=O)[O-])c2)N1 + O = O=C1CC(c2ccc([N+](=O)[O-])cc2)N1 + O[N+](=O)[O-]	reverse of the nitration of the aromatic ring with nitric acid	18.6
O=C1CC(Cl)(c2ccc([N+](=O)[O-])cc2)N1 + Cl = O=C1CC(c2ccc([N+](=O)[O-])cc2)N1 + ClCl	reverse of the chlorination of a saturated carbon	29.7
O=C1CC(c2ccc([N+](=O)[O-])cc2[N+](=O)[O-])N1 + O = O=C1CC(c2ccc([N+](=O)[O-])cc2)N1 + O[N+](=O)[O-]	reverse of the nitration of the aromatic ring with nitric acid	25.2
COCCC(CN)C(N)=O = COCCC(C#N)CN + O	reverse of the addition of water to the C≡N bond	18.6
CN + COCCC(C)C#N = COCCC(C#N)CN + C	reverse of the exchange of groups with methane	-3.9
COCCC(Cl)(C#N)CN + Cl = COCCC(C#N)CN + ClCl	reverse of the chlorination of a saturated carbon	26.5
COC(Cl)CC(C#N)CN + Cl = COCCC(C#N)CN + ClCl	reverse of the chlorination of a saturated carbon	34.4
CC(=O)Oc1cccc(C=CC(Cl)Br)c1 + Cl = CC(=O)Oc1cccc(C=CCBr)c1 + ClCl	reverse of the chlorination of a saturated carbon	25.7
CC(=O)Oc1cccc(C2CC=CCC2CBr)c1 = CC(=O)Oc1cccc(C=CCBr)c1 + C=CC=C	reverse of the Diels-Alder reaction with 1,3-butadiene	38.7
CC(=O)Oc1cccc(C=CCN)c1 + Br = CC(=O)Oc1cccc(C=CCBr)c1 + N	reverse of the exchange of bromine for amino	-5.6
O=C(CCl)Oc1cccc(C=CCBr)c1 + Cl = CC(=O)Oc1cccc(C=CCBr)c1 + ClCl	reverse of the chlorination of a saturated carbon	22.4
CC(C)C(N)N + O=C(O)c1ccccc1 = CC(C)C(N)NC(=O)c1ccccc1 + O	reverse of the hydrolysis of the C(=O)-N bond	-6.0
CC(C)C(N)(Cl)NC(=O)c1ccccc1 + Cl = CC(C)C(N)NC(=O)c1ccccc1 + ClCl	reverse of the chlorination of a saturated carbon	32.7
CC(C)C(N)NC(=O)c1ccccc1Cl + Cl = CC(C)C(N)NC(=O)c1ccccc1 + ClCl	reverse of the chlorination of the aromatic ring	26.5
CC(CCl)C(N)NC(=O)c1ccccc1 + Cl = CC(C)C(N)NC(=O)c1ccccc1 + ClCl	reverse of the chlorination of a saturated carbon	29.2
C#CCCc1cc(S(C)(=O)=O)ccc1[N+](=O)[O-] + O = C#CCCc1cccc(S(C)(=O)=O)c1 + O[N+](=O)[O-]	reverse of the nitration of the aromatic ring with nitric acid	26.4
C#CCCc1cccc(S(C)(=O)=O)c1Cl + Cl = C#CCCc1cccc(S(C)(=O)=O)c1 + ClCl	reverse of the chlorination of the aromatic ring	25.6
C#CC + CCc1cccc(S(C)(=O)=O)c1 = C#CCCc1cccc(S(C)(=O)=O)c1 + C	reverse of the exchange of groups with methane	-2.3
C#CC(Cl)Cc1cccc(S(C)(=O)=O)c1 + Cl = C#CCCc1cccc(S(C)(=O)=O)c1 + ClCl	reverse of the chlorination of a saturated carbon	26.5
COCC(C)c1ccccc1Cl + Cl = COCC(C)c1ccccc1 + ClCl	reverse of the chlorination of the aromatic ring	29.4
COCC(C)c1cccc([N+](=O)[O-])c1 + O = COCC(C)c1ccccc1 + O[N+](=O)[O-]	reverse of the nitration of the aromatic ring with nitric acid	31.0
COCC(CCl)c1ccccc1 + Cl = COCC(C)c1ccccc1 + ClCl	reverse of the chlorination of a saturated carbon	28.8
COCC(C)c1ccc([N+](=O)[O-])cc1 + O = COCC(C)c1ccccc1 + O[N+](=O)[O-]	reverse of the nitration of the aromatic ring with nitric acid	31.0
O=[N+]([O-])c1nc(Cl)c(Cl)s1 + Cl = O=[N+]([O-])c1nc(Cl)cs1 + ClCl	reverse of the chlorination of the aromatic ring	23.4
Nc1nc(Cl)cs1 + 2 O = O=[N+]([O-])c1nc(Cl)cs1 + 3 [H][H]	reverse of the reduction of the nitro group with hydrogen	120.7
O=[N+]([O-])c1nc(Cl)c([N+](=O)[O-])s1 + O = O=[N+]([O-])c1nc(Cl)cs1 + O[N+](=O)[O-]	reverse of the nitration of the aromatic ring with nitric acid	18.0
CC(C)CNC(=O)CC1(Cl)CO1 + Cl = CC(C)CNC(=O)CC1CO1 + ClCl	reverse of the chlorination of a saturated carbon	30.7
CC(C)(Cl)CNC(=O)CC1CO1 + Cl = CC(C)CNC(=O)CC1CO1 + ClCl	reverse of the chlorination of a saturated carbon	33.0
CC + CCCNC(=O)CC1CO1 = CC(C)CNC(=O)CC1CO1 + C	reverse of the exchange of groups with methane	-4.9
CC(C)CNC(=O)CC(O)CO = CC(C)CNC(=O)CC1CO1 + O	reverse of the opening of the epoxide with water	25.1
Nc1ccc(C2CC=CCC2)c([N+](=O)[O-])c1 + O = Nc1ccc(C2CC=CCC2)cc1 + O[N+](=O)[O-]	reverse of the nitration of the aromatic ring with nitric acid	28.4
Nc1ccc(C2CCC(Br)C(Br)C2)cc1 = Nc1ccc(C2CC=CCC2)cc1 + BrBr	reverse of the addition of bromine to the C=C bond	29.7
Nc1ccc(C2CCCC(O)C2)cc1 = Nc1ccc(C2CC=CCC2)cc1 + O	reverse of the addition of water to the C=C bond	10.6
Nc1ccc(C2CCCC(Cl)C2)cc1 = Nc1ccc(C2CC=CCC2)cc1 + Cl	reverse of the addition of hydrogen chloride to the C=C bond	16.2
CC(C)(C)C1COC(=O)C1C=O + [H][H] = CC(C)(C)C1COC(=O)C1CO	reverse of the loss of hydrogen from the alcohol	-19.7
CC1C(=O)OCC1C(C)(C)C + CO = CC(C)(C)C1COC(=O)C1CO + C	reverse of the exchange of groups with methane	-7.7
CC(C)C + CC1COC(=O)C1CO = CC(C)(C)C1COC(=O)C1CO + C	reverse of the exchange of groups with methane	-2.8
CC(C)(C)C1(Cl)COC(=O)C1CO + Cl = CC(C)(C)C1COC(=O)C1CO + ClCl	reverse of the chlorination of a saturated carbon	27.0
C#N + CC1CC(CO)CCC1F = N#CC1CC(CO)CCC1F + C	reverse of the exchange of groups with methane	-8.0
N#CC1CC(C(O)Cl)CCC1F + Cl = N#CC1CC(CO)CCC1F + ClCl	reverse of the chlorination of a saturated carbon	34.2
N#CC1CC(CO)C(Cl)CC1F + Cl = N#CC1CC(CO)CCC1F + ClCl	reverse of the chlorination of a saturated carbon	30.1
NC(=O)C1CC(CO)CCC1F = N#CC1CC(CO)CCC1F + O	reverse of the addition of water to the C≡N bond	18.1